## Computed deprotonation enthalpies of NCc1ccc(S)cc1 (gas phase, 298.15 K, ±2 kJ/mol)

ion formed: atom | deprotonation enthalpy (kJ/mol)
NCc1ccc([S-])cc1: S | 1413.7
[NH-]Cc1ccc(S)cc1: N | 1621.2